Effects of one substituent (computed, isolated molecules, 298.15 K, from a machine-learned potential, ±2 kJ/mol):

Bond dissociation enthalpy

substituent	molecule	product	bond dissociation enthalpy (kJ/mol)
phenyl	O=Cc1cc(-c2ccccc2)on1	O=Cc1[c]c(-c2ccccc2)on1 + [H]	512.5
ethyl	CCc1cc(C=O)no1	CCc1[c]c(C=O)no1 + [H]	513.2
isopropyl	CC(C)c1cc(C=O)no1	CC(C)c1[c]c(C=O)no1 + [H]	513.3
aminomethyl	NCc1cc(C=O)no1	NCc1[c]c(C=O)no1 + [H]	513.6
vinyl	C=Cc1cc(C=O)no1	C=Cc1[c]c(C=O)no1 + [H]	514.0
methylthio	CSc1cc(C=O)no1	CSc1[c]c(C=O)no1 + [H]	514.1
H	O=Cc1ccon1	O=Cc1[c]con1 + [H]	514.9
acetoxy	CC(=O)Oc1cc(C=O)no1	CC(=O)Oc1[c]c(C=O)no1 + [H]	517.0
bromo	O=Cc1cc(Br)on1	O=Cc1[c]c(Br)on1 + [H]	518.3
carboxy	O=Cc1cc(C(=O)O)on1	O=Cc1[c]c(C(=O)O)on1 + [H]	518.6
acetyl	CC(=O)c1cc(C=O)no1	CC(=O)c1[c]c(C=O)no1 + [H]	518.8
chloro	O=Cc1cc(Cl)on1	O=Cc1[c]c(Cl)on1 + [H]	518.8

substituent	molecule	product	bond dissociation enthalpy (kJ/mol)
ethynyl	C#CC(O)(CCC(=O)O)OC	C#C[C](O)CCC(=O)O + C[O]	313.0
4-fluorophenyl	COC(O)(CCC(=O)O)c1ccc(F)cc1	C[O] + O=C(O)CC[C](O)c1ccc(F)cc1	329.5
silyl	COC(O)([SiH3])CCC(=O)O	C[O] + O=C(O)CC[C](O)[SiH3]	330.1
4-methoxyphenyl	COc1ccc(C(O)(CCC(=O)O)OC)cc1	COc1ccc([C](O)CCC(=O)O)cc1 + C[O]	335.4
methylthio	COC(O)(CCC(=O)O)SC	C[O] + CS[C](O)CCC(=O)O	358.6
H	COC(O)CCC(=O)O	C[O] + O=C(O)CC[CH]O	375.3

Deprotonation enthalpy

substituent	molecule	product	deprotonation enthalpy (kJ/mol)
methylsulfonyl	CS(=O)(=O)C1CCCCC1=O	CS(=O)(=O)C1CCC[CH-]C1=O	1473.0
carbamoyl	NC(=O)C1CCCCC1=O	NC(=O)C1CCC[CH-]C1=O	1474.8
nitro	O=C1CCCCC1[N+](=O)[O-]	O=C1[CH-]CCCC1[N+](=O)[O-]	1476.9
formyl	O=CC1CCCCC1=O	O=CC1CCC[CH-]C1=O	1493.5
bromo	O=C1CCCCC1Br	O=C1[CH-]CCCC1Br	1504.1
chloro	O=C1CCCCC1Cl	O=C1[CH-]CCCC1Cl	1508.6
fluoro	O=C1CCCCC1F	O=C1[CH-]CCCC1F	1516.5
methylthio	CSC1CCCCC1=O	CSC1CCC[CH-]C1=O	1522.8
aminomethyl	NCC1CCCCC1=O	NCC1CCC[CH-]C1=O	1525.9
methoxy	COC1CCCCC1=O	COC1CCC[CH-]C1=O	1526.8
ethynyl	C#CC1CCCCC1=O	C#CC1CCC[CH-]C1=O	1527.3
tert-butyl	CC(C)(C)C1CCCCC1=O	CC(C)(C)C1CCC[CH-]C1=O	1532.3